Electron affinities of radicals (calculated, isolated molecules, 298.15 K, from a machine-learned potential, ±0.5 kcal/mol)

| radical | anion | electron affinity (kcal/mol) |
| --- | --- | --- |
| O=C[CH]C=CC(F)F | O=C[CH-]C=CC(F)F | 57.2 |
| O=CC=C[C](Cl)C=O | O=CC=C[C-](Cl)C=O | 68.6 |